Computed dissociation curves (isolated molecules, molecules kept rigid in the shapes that they have in contact, zero with the same shapes far apart, from a machine-learned potential, ±0.1 kcal/mol):

OCCCC=S and O, O···H

distance (Å),energy (kcal/mol)
1.51,-3.0
1.71,-7.0
1.91,-7.9
2.11,-7.4
2.31,-6.5
2.61,-5.0
2.91,-3.7
3.41,-2.2
3.91,-1.3
4.91,-0.5
5.91,-0.3
7.91,-0.1

NCC#CS and CN, H···N

distance (Å),energy (kcal/mol)
1.82,-3.2
2.02,-5.5
2.22,-6.0
2.42,-5.7
2.62,-5.1
2.92,-4.0
3.22,-3.1
3.72,-2.0
4.22,-1.3
5.22,-0.5
6.22,-0.2
8.22,0.0

C#CCC[SiH2]N and C, Si···C

distance (Å),energy (kcal/mol)
4.12,-1.0
4.32,-1.8
4.52,-1.9
4.72,-1.8
4.92,-1.6
5.22,-1.3
5.52,-0.9
6.02,-0.6
6.52,-0.3
7.52,-0.1
8.52,-0.1
10.52,0.0